## Electron affinities of radicals, calculated (isolated molecules, 298.15 K, ±1.9 kJ/mol)

radical: anion | electron affinity (kJ/mol)
- CC(=O)[CH]CC1CC1: CC(=O)[CH-]CC1CC1 | 168.9
- [CH2]C(=O)CCC1CC1: [CH2-]C(=O)CCC1CC1 | 181.5
- COC[CH]C(=O)SC: COC[CH-]C(=O)SC | 219.5
- [CH2]C(=O)CCC(=N)OCOc1ccccc1: [CH2-]C(=O)CCC(=N)OCOc1ccccc1 | 222.6
- CC(=O)[CH]CC(=N)OCOc1ccccc1: CC(=O)[CH-]CC(=N)OCOc1ccccc1 | 223.4